Calculated forces (±0.009 eV/Å), one bond to hydrogen stretched or pressed. Atoms in the order of the SMILES, hydrogens last

molecule                        bond     relaxed length (Å)  length (Å)  force on H, away from its neighbour (eV/Å)  energy above the relaxed shape (eV)
COc1ccc([SiH2]CCF)cc1           C11–H24  1.084               1.194       -2.762                                      0.169
CP(C)(=O)Cc1ccc(F)cc1           C7–H21   1.082               0.953       6.627                                       0.376
CC#C[C@H]1[C@H]2CCC[C@@H]12     C6–H15   1.091               0.961       6.229                                       0.356
CS(=O)(=O)CO[SiH2]c1ccc(Cl)cc1  C10–H23  1.080               0.995       3.868                                       0.152
CN(C)/C=C\N                     C1–H8    1.100               1.013       3.418                                       0.136
CC(=O)O/C=C(/c1ccncc1)C1CC1     C8–H20   1.080               0.950       6.745                                       0.386
CCCC([SiH3])=S                  C3–H13   1.092               1.419       -4.383                                      0.976
O=[N+]([O-])CB[SiH3]            Si6–H12  1.474               1.621       -1.967                                      0.161